Conformers (computed, isolated molecules, atoms numbered as in the SMILES, hydrogens last, ±0.1 kcal/mol):

CCOC[C@H](O)C[C@@H]1COCN(C)[C@@H]1Br

conformer: shape | relative energy (kcal/mol)
1: C1-C2-O3-C4 173°; C2-O3-C4-C5 76°; O3-C4-C5-O6 174°; C4-C5-O6-H24 -163°; C4-C5-C7-C8 54°; C7 on C8 equatorial; C13 on N12 equatorial; Br15 on C14 axial | 0.00
2: C1-C2-O3-C4 180°; C2-O3-C4-C5 174°; O3-C4-C5-O6 -57°; C4-C5-O6-H24 48°; C4-C5-C7-C8 90°; C7 on C8 equatorial; C13 on N12 equatorial; Br15 on C14 axial; hydrogen bond O6-H···O3 2.23 Å | 0.72
3: C1-C2-O3-C4 -84°; C2-O3-C4-C5 -88°; O3-C4-C5-O6 -56°; C4-C5-O6-H24 42°; C4-C5-C7-C8 59°; C7 on C8 equatorial; C13 on N12 equatorial; Br15 on C14 axial; hydrogen bond O6-H···O3 2.23 Å | 1.70
4: C1-C2-O3-C4 -74°; C2-O3-C4-C5 -177°; O3-C4-C5-O6 -177°; C4-C5-O6-H24 176°; C4-C5-C7-C8 178°; C7 on C8 equatorial; C13 on N12 equatorial; Br15 on C14 axial | 2.64
5: C1-C2-O3-C4 177°; C2-O3-C4-C5 -84°; O3-C4-C5-O6 -53°; C4-C5-O6-H24 39°; C4-C5-C7-C8 172°; C7 on C8 equatorial; C13 on N12 axial; Br15 on C14 axial; hydrogen bond O6-H···O3 2.21 Å | 3.01

O[C@H](c1cnncn1)c1nc2cnccc2[nH]1

1: H18-O1-C2-C3 132°; O1-C2-C3-C4 0°; O1-C2-C9-N10 -8°; hydrogen bond O1-H···N10 2.04 Å | 0.00
2: H18-O1-C2-C3 -5°; O1-C2-C3-C4 -178°; O1-C2-C9-N10 -173°; hydrogen bond O1-H···N8 1.96 Å | 0.47

CCO[C@H](C[C@H]1CCOC1)[C@H]1CCCC[C@@H]1[C@@H](C)[C@@H]1CCSO1

1: C1-C2-O3-C4 166°; C2-O3-C4-C5 -168°; O3-C4-C5-C6 147°; C4-C5-C6-C7 -180°; O3-C4-C11-C12 58°; C4 on C11 equatorial; C17 on C16 equatorial | 0.00
2: C1-C2-O3-C4 -175°; C2-O3-C4-C5 -74°; O3-C4-C5-C6 -41°; C4-C5-C6-C7 -176°; O3-C4-C11-C12 160°; C4 on C11 equatorial; C17 on C16 equatorial | 1.62
3: C1-C2-O3-C4 72°; C2-O3-C4-C5 -154°; O3-C4-C5-C6 173°; C4-C5-C6-C7 -173°; O3-C4-C11-C12 -102°; C4 on C11 equatorial; C17 on C16 equatorial | 3.62
4: C1-C2-O3-C4 73°; C2-O3-C4-C5 -112°; O3-C4-C5-C6 174°; C4-C5-C6-C7 -171°; O3-C4-C11-C12 -90°; C4 on C11 equatorial; C17 on C16 equatorial | 4.13

CC(=O)Cc1ccc([C@H]2CO2)s1

1: C1-C2-C4-C5 51°; C2-C4-C5-C6 -110°; C7-C8-C9-C10 -57° | 0.00
2: C1-C2-C4-C5 -51°; C2-C4-C5-C6 107°; C7-C8-C9-C10 -60° | 0.06
3: C1-C2-C4-C5 -58°; C2-C4-C5-C6 -71°; C7-C8-C9-C10 -57° | 0.25
4: C1-C2-C4-C5 64°; C2-C4-C5-C6 66°; C7-C8-C9-C10 -57° | 0.32
5: C1-C2-C4-C5 71°; C2-C4-C5-C6 60°; C7-C8-C9-C10 -59° | 0.32

C#CC/C=C/[C@H](CC=C)OC=C

1: C2-C3-C4-C5 1°; C4-C5-C6-C7 110°; C5-C6-C7-C8 172°; C6-C7-C8-C9 -121°; C5-C6-O10-C11 -81° | 0.00
2: C2-C3-C4-C5 -2°; C4-C5-C6-C7 -112°; C5-C6-C7-C8 177°; C6-C7-C8-C9 -121°; C5-C6-O10-C11 -78° | 0.30
3: C2-C3-C4-C5 -1°; C4-C5-C6-C7 -111°; C5-C6-C7-C8 69°; C6-C7-C8-C9 -119°; C5-C6-O10-C11 -76° | 0.65
4: C2-C3-C4-C5 -122°; C4-C5-C6-C7 -109°; C5-C6-C7-C8 176°; C6-C7-C8-C9 -120°; C5-C6-O10-C11 -77° | 0.73
5: C2-C3-C4-C5 -122°; C4-C5-C6-C7 -109°; C5-C6-C7-C8 68°; C6-C7-C8-C9 -119°; C5-C6-O10-C11 -76° | 1.17

C#CC/C=C\[C@H](CC=C)OC=C

1: C2-C3-C4-C5 106°; C4-C5-C6-C7 -85°; C5-C6-C7-C8 176°; C6-C7-C8-C9 123°; C5-C6-O10-C11 -75° | 0.00
2: C2-C3-C4-C5 -138°; C4-C5-C6-C7 93°; C5-C6-C7-C8 -62°; C6-C7-C8-C9 -117°; C5-C6-O10-C11 -72° | 0.23
3: C2-C3-C4-C5 -142°; C4-C5-C6-C7 88°; C5-C6-C7-C8 172°; C6-C7-C8-C9 -119°; C5-C6-O10-C11 -73° | 0.30
4: C2-C3-C4-C5 -107°; C4-C5-C6-C7 -93°; C5-C6-C7-C8 -55°; C6-C7-C8-C9 -118°; C5-C6-O10-C11 -74° | 0.41
5: C2-C3-C4-C5 94°; C4-C5-C6-C7 -109°; C5-C6-C7-C8 179°; C6-C7-C8-C9 -117°; C5-C6-O10-C11 -69° | 0.83